Conformers (calculated, gas phase, atoms numbered as in the SMILES, hydrogens last, from a machine-learned potential, ±0.004 eV):

CC(C)C[C@H](C#N)P(C)C:

conformer,shape,energy above the lowest (eV)
1,C1-C2-C4-C5 176°; C2-C4-C5-C6 -58°; C4-C5-P8-C9 176°,0.000
2,C1-C2-C4-C5 179°; C2-C4-C5-C6 -180°; C4-C5-P8-C9 70°,0.034
3,C1-C2-C4-C5 -175°; C2-C4-C5-C6 -83°; C4-C5-P8-C9 72°,0.048
4,C1-C2-C4-C5 176°; C2-C4-C5-C6 -58°; C4-C5-P8-C9 -76°,0.068
5,C1-C2-C4-C5 63°; C2-C4-C5-C6 -78°; C4-C5-P8-C9 72°,0.075

CC(C)C[C@H](C#N)[Si](C)(C)C:

conformer,shape,energy above the lowest (eV)
1,C1-C2-C4-C5 -62°; C2-C4-C5-C6 -58°; C4-C5-Si8-C9 60°,0.000
2,C1-C2-C4-C5 -175°; C2-C4-C5-C6 -83°; C4-C5-Si8-C9 -63°,0.051
3,C1-C2-C4-C5 -179°; C2-C4-C5-C6 -178°; C4-C5-Si8-C9 42°,0.069
4,C1-C2-C4-C5 62°; C2-C4-C5-C6 -79°; C4-C5-Si8-C9 177°,0.074
5,C1-C2-C4-C5 143°; C2-C4-C5-C6 48°; C4-C5-Si8-C9 67°,0.139

CC(C)C[C@H](C#N)c1ccc([N+](=O)[O-])cc1:

conformer,shape,energy above the lowest (eV)
1,C1-C2-C4-C5 -59°; C2-C4-C5-C6 -57°; C4-C5-C8-C9 93°; C10-C11-N12-O13 0°,0.000
2,C1-C2-C4-C5 -174°; C2-C4-C5-C6 -177°; C4-C5-C8-C9 -106°; C10-C11-N12-O13 -179°,0.024
3,C1-C2-C4-C5 172°; C2-C4-C5-C6 76°; C4-C5-C8-C9 106°; C10-C11-N12-O13 -2°,0.064
4,C1-C2-C4-C5 -174°; C2-C4-C5-C6 -79°; C4-C5-C8-C9 -83°; C10-C11-N12-O13 0°,0.074
5,C1-C2-C4-C5 -146°; C2-C4-C5-C6 64°; C4-C5-C8-C9 -75°; C10-C11-N12-O13 179°,0.077

CC(C)C[C@H](C#N)c1ccccc1:

conformer,shape,energy above the lowest (eV)
1,C1-C2-C4-C5 179°; C2-C4-C5-C6 -56°; C4-C5-C8-C9 -86°,0.000
2,C1-C2-C4-C5 -175°; C2-C4-C5-C6 -177°; C4-C5-C8-C9 71°,0.017
3,C1-C2-C4-C5 -66°; C2-C4-C5-C6 76°; C4-C5-C8-C9 -72°,0.060
4,C1-C2-C4-C5 63°; C2-C4-C5-C6 -79°; C4-C5-C8-C9 -85°,0.074
5,C1-C2-C4-C5 68°; C2-C4-C5-C6 53°; C4-C5-C8-C9 -61°,0.080

CC(C)C[C@H](C#N)c1cccs1:

conformer,shape,energy above the lowest (eV)
1,C1-C2-C4-C5 61°; C2-C4-C5-C6 -178°; C4-C5-C8-C9 -118°,0.000
2,C1-C2-C4-C5 176°; C2-C4-C5-C6 -57°; C4-C5-C8-C9 -118°,0.010
3,C1-C2-C4-C5 -64°; C2-C4-C5-C6 77°; C4-C5-C8-C9 116°,0.024
4,C1-C2-C4-C5 66°; C2-C4-C5-C6 50°; C4-C5-C8-C9 130°,0.038
5,C1-C2-C4-C5 172°; C2-C4-C5-C6 76°; C4-C5-C8-C9 -75°,0.074

CC[C@H](C#N)C(C)C:

conformer,shape,energy above the lowest (eV)
1,C1-C2-C3-C4 -65°; C2-C3-C6-C7 62°,0.000
2,C1-C2-C3-C4 -178°; C2-C3-C6-C7 -176°,0.027
3,C1-C2-C3-C4 -63°; C2-C3-C6-C7 57°,0.040
4,C1-C2-C3-C4 65°; C2-C3-C6-C7 87°,0.119
5,C1-C2-C3-C4 63°; C2-C3-C6-C7 77°,0.145